**Conformers of c1ccc(CC2=NCCO2)cc1, calculated (gas phase, atoms numbered as in the SMILES, hydrogens last, ±0.4 kJ/mol)**

conformer: shape | energy above the lowest (kJ/mol)
1: C3-C4-C5-C6 75°; C4-C5-C6-N7 -106° | 0.0
2: C3-C4-C5-C6 89°; C4-C5-C6-N7 -108° | 0.1
3: C3-C4-C5-C6 110°; C4-C5-C6-N7 5° | 4.8
4: C3-C4-C5-C6 -109°; C4-C5-C6-N7 -8° | 4.9